Bonds broken and formed (computed, isolated molecules, 298.15 K, bond dissociation enthalpies in kJ/mol, machine-learned potential, ±2 kJ/mol)

OC(CS)CC1CC1 + chloromethane (CCl) -> methylcyclopropane (CC1CC1) + OC(CS)CCl
Broken: C-C in OC(CS)CC1CC1 413, C-Cl in chloromethane (CCl) 350
Formed: C-C in methylcyclopropane (CC1CC1) 412, C-Cl in OC(CS)CCl 357
ΔH = 763 - 769 = -6 kJ/mol